## Calculated electron affinities of radicals (gas phase, 298.15 K, machine-learned potential, ±2 kJ/mol)

| radical | anion | electron affinity (kJ/mol) |
| --- | --- | --- |
| CC(=O)C[C](O)C(C)=O | CC(=O)C[C-](O)C(C)=O | 159.1 |
| [CH2]C(=O)C(O)CC(C)=O | [CH2-]C(=O)C(O)CC(C)=O | 240.4 |
| CC(=O)[CH]C(O)C(C)=O | CC(=O)[CH-]C(O)C(C)=O | 249.0 |
| [CH2]C(=O)CC(O)C(C)=O | [CH2-]C(=O)CC(O)C(C)=O | 253.2 |
| CC(=O)CC([O])C(C)=O | CC(=O)CC([O-])C(C)=O | 261.7 |